## Calculated isomers (isolated molecules, 298.15 K, ±0.017 eV)

### C15H22N2O2S2

isomer,ΔH relative to the lowest isomer listed (eV)
C[C@H](Sc1cncc(S(N)(=O)=O)c1)[C@]12CCCC[C@H]1CC2,0.000
C[C@H](Sc1cncc(S(N)(=O)=O)c1)[C@@]12CCCC[C@@H]1CC2,0.033
C[C@H](Sc1cncc(S(N)(=O)=O)c1)[C@@]12CCCC[C@H]1CC2,0.580
C[C@H](Sc1cncc(S(N)(=O)=O)c1)[C@]12CCCC[C@@H]1CC2,0.598

### C6H6F3NO

isomer,ΔH relative to the lowest isomer listed (eV)
FC(F)(F)OC1C=CNC=C1,0.000
FC(F)(F)ON1C=CC=CC1,1.804